# Calculated conformers of CC(=O)O[C@H]1CC[C@H](CCl)C1 (isolated molecules, atoms numbered as in the SMILES, hydrogens last, machine-learned potential, ±0.1 kcal/mol)

{"conformer": "1", "shape": "C1-C2-O4-C5 180°; C2-O4-C5-C6 167°; C7-C8-C9-Cl10 -57°", "relative_energy_kcal_per_mol": 0.00}
{"conformer": "2", "shape": "C1-C2-O4-C5 -180°; C2-O4-C5-C6 81°; C7-C8-C9-Cl10 -59°", "relative_energy_kcal_per_mol": 0.09}
{"conformer": "3", "shape": "C1-C2-O4-C5 179°; C2-O4-C5-C6 78°; C7-C8-C9-Cl10 179°", "relative_energy_kcal_per_mol": 0.47}
{"conformer": "4", "shape": "C1-C2-O4-C5 -179°; C2-O4-C5-C6 166°; C7-C8-C9-Cl10 64°", "relative_energy_kcal_per_mol": 0.64}
{"conformer": "5", "shape": "C1-C2-O4-C5 179°; C2-O4-C5-C6 164°; C7-C8-C9-Cl10 178°", "relative_energy_kcal_per_mol": 0.67}